## Electron affinities of radicals (calculated, isolated molecules, 298.15 K, from a machine-learned potential, ±2 kJ/mol)

{"radical": "[CH2]C(=O)NC(C)(C)CN(C)C", "anion": "[CH2-]C(=O)NC(C)(C)CN(C)C", "electron_affinity_kj_per_mol": 156.3}
{"radical": "CSCNC(=O)O[CH]C(N)=O", "anion": "CSCNC(=O)O[CH-]C(N)=O", "electron_affinity_kj_per_mol": 172.7}
{"radical": "CC(=O)O[CH]C(=O)C=CCc1ccccc1", "anion": "CC(=O)O[CH-]C(=O)C=CCc1ccccc1", "electron_affinity_kj_per_mol": 213.3}
{"radical": "[CH2]C(=O)OCC(=O)C=CCc1ccccc1", "anion": "[CH2-]C(=O)OCC(=O)C=CCc1ccccc1", "electron_affinity_kj_per_mol": 220.9}
{"radical": "[CH2]S(=O)(=O)c1cccc(SC)c1Br", "anion": "[CH2-]S(=O)(=O)c1cccc(SC)c1Br", "electron_affinity_kj_per_mol": 251.4}
{"radical": "[CH2]S(=O)(=O)c1cccc(S)c1C(=O)OC", "anion": "[CH2-]S(=O)(=O)c1cccc(S)c1C(=O)OC", "electron_affinity_kj_per_mol": 255.4}
{"radical": "CC(=O)[N]C(C)(C)CN(C)C", "anion": "CC(=O)[N-]C(C)(C)CN(C)C", "electron_affinity_kj_per_mol": 261.0}
{"radical": "O=C(O)[CH]c1cc(=O)cco1", "anion": "O=C(O)[CH-]c1cc(=O)cco1", "electron_affinity_kj_per_mol": 265.6}
{"radical": "[C]#Cc1ccc2nc(OC)[nH]c2c1", "anion": "[C-]#Cc1ccc2nc(OC)[nH]c2c1", "electron_affinity_kj_per_mol": 288.1}
{"radical": "COC(=O)c1c([S])cccc1S(C)(=O)=O", "anion": "COC(=O)c1c([S-])cccc1S(C)(=O)=O", "electron_affinity_kj_per_mol": 295.0}
{"radical": "C#Cc1ccc2c(c1)[N]C(OC)=N2", "anion": "C#Cc1ccc2nc(OC)[n-]c2c1", "electron_affinity_kj_per_mol": 300.3}
{"radical": "CSCNC(=O)OCC([NH])=O", "anion": "CSCNC(=O)OCC([NH-])=O", "electron_affinity_kj_per_mol": 326.0}
{"radical": "CSC[N]C(=O)OCC(N)=O", "anion": "CSC[N-]C(=O)OCC(N)=O", "electron_affinity_kj_per_mol": 336.4}
{"radical": "[O]C(=O)Cc1cc(=O)cco1", "anion": "O=C([O-])Cc1cc(=O)cco1", "electron_affinity_kj_per_mol": 385.8}